Bonds broken and formed, calculated (gas phase, 298.15 K, bond dissociation enthalpies in kJ/mol, ±2 kJ/mol):

O=[N+]([O-])c1ccc(Br)cc1 + O (water) -> Oc1ccc(Br)cc1 + O=[NH+][O-]; broken C-N in O=[N+]([O-])c1ccc(Br)cc1 306.4, O-H in O (water) 496.4; formed C-O in Oc1ccc(Br)cc1 466.8, N-H in O=[NH+][O-] 294.5; ΔH 802.8 - 761.3 = 41.5 kJ/mol